## Conformers, computed (gas phase, atoms numbered as in the SMILES, hydrogens last, machine-learned potential, ±0.1 kcal/mol)

### CC(=O)N[C@@]1([C@H](C)CCO)C[C@@]2(S(N)(=O)=O)C[C@@H](C)[C@@H]2C[C@@]1(O)F

conformer: shape | relative energy (kcal/mol)
- 1: C1-C2-N4-C5 176°; C2-N4-C5-C6 -121°; N4-C5-C6-C7 65°; C5-C6-C8-C9 -147°; C6-C8-C9-O10 61°; hydrogen bond O10-H···O23 2.15 Å; hydrogen bond O23-H···O16 1.79 Å | 0.00
- 2: C1-C2-N4-C5 -179°; C2-N4-C5-C6 62°; N4-C5-C6-C7 29°; C5-C6-C8-C9 -166°; C6-C8-C9-O10 48°; N4 on C5 equatorial; C6 on C5 axial; S13 on C12 axial; C17 on C12 equatorial; C18 on C20 equatorial; O23 on C22 equatorial; F24 on C22 axial; hydrogen bond O10-H···O15 2.03 Å; hydrogen bond N14-H···O10 2.25 Å; hydrogen bond O23-H···O3 1.72 Å | 1.02
- 3: C1-C2-N4-C5 174°; C2-N4-C5-C6 -118°; N4-C5-C6-C7 66°; C5-C6-C8-C9 -139°; C6-C8-C9-O10 -61°; hydrogen bond O23-H···O15 1.80 Å | 2.08
- 4: C1-C2-N4-C5 173°; C2-N4-C5-C6 -115°; N4-C5-C6-C7 66°; C5-C6-C8-C9 -159°; C6-C8-C9-O10 -178°; hydrogen bond O23-H···O15 1.78 Å | 4.19
- 5: C1-C2-N4-C5 -170°; C2-N4-C5-C6 61°; N4-C5-C6-C7 176°; C5-C6-C8-C9 59°; C6-C8-C9-O10 -86°; hydrogen bond N4-H···O10 2.24 Å; hydrogen bond O23-H···O3 1.72 Å | 9.22

### CC(=O)N[C@@]1(C(F)(F)F)CCS[C@H]1C(=O)OCNO

- 1: C1-C2-N4-C5 -180°; C2-N4-C5-C6 -150°; N4-C5-C6-F7 -173°; S12-C13-C14-O15 -150°; C13-C14-O16-C17 173°; hydrogen bond O19-H···O3 1.85 Å | 0.00
- 2: C1-C2-N4-C5 -177°; C2-N4-C5-C6 -86°; N4-C5-C6-F7 -62°; S12-C13-C14-O15 76°; C13-C14-O16-C17 179°; hydrogen bond N4-H···O15 1.91 Å | 2.90
- 3: C1-C2-N4-C5 173°; C2-N4-C5-C6 91°; N4-C5-C6-F7 -58°; S12-C13-C14-O15 91°; C13-C14-O16-C17 177° | 4.31
- 4: C1-C2-N4-C5 -176°; C2-N4-C5-C6 88°; N4-C5-C6-F7 180°; S12-C13-C14-O15 -81°; C13-C14-O16-C17 -171° | 4.83
- 5: C1-C2-N4-C5 175°; C2-N4-C5-C6 -85°; N4-C5-C6-F7 58°; S12-C13-C14-O15 90°; C13-C14-O16-C17 176°; hydrogen bond N4-H···O15 1.90 Å | 5.26

### CC(=O)N[C@@]1(C(F)F)CC[C@@]23OCC[C@@H]2CCC[C@@H]3NC1

- 1: C1-C2-N4-C5 -178°; C2-N4-C5-C6 -177°; N4-C5-C6-F7 57°; C10 on C11 equatorial; O12 on C11 axial; C14 on C15 equatorial; N20 on C19 equatorial | 0.00
- 2: C1-C2-N4-C5 -174°; C2-N4-C5-C6 -64°; N4-C5-C6-F7 -177°; C10 on C11 equatorial; O12 on C11 axial; C14 on C15 equatorial; N20 on C19 equatorial | 1.03
- 3: C1-C2-N4-C5 -176°; C2-N4-C5-C6 64°; N4-C5-C6-F7 -180°; C10 on C11 equatorial; O12 on C11 axial; C14 on C15 equatorial; N20 on C19 equatorial | 1.92
- 4: C1-C2-N4-C5 -168°; C2-N4-C5-C6 82°; N4-C5-C6-F7 62°; C10 on C11 equatorial; O12 on C11 axial; C14 on C15 equatorial; N20 on C19 equatorial | 2.35
- 5: C1-C2-N4-C5 -171°; C2-N4-C5-C6 84°; N4-C5-C6-F7 61°; C10 on C11 equatorial; O12 on C11 axial; C14 on C15 equatorial; N20 on C19 equatorial | 2.44

### CC(=O)N[C@@]1(C(F)F)CC[C@@]23OCC[C@H]2CCC[C@H]3NC1

- 1: C1-C2-N4-C5 -175°; C2-N4-C5-C6 -56°; N4-C5-C6-F7 -54°; hydrogen bond N4-H···N20 2.19 Å | 0.00
- 2: C1-C2-N4-C5 168°; C2-N4-C5-C6 72°; N4-C5-C6-F7 -177°; C10 on C11 axial; O12 on C11 equatorial; C14 on C15 equatorial; N20 on C19 equatorial | 0.17
- 3: C1-C2-N4-C5 -178°; C2-N4-C5-C6 -178°; N4-C5-C6-F7 -65°; C10 on C11 axial; O12 on C11 equatorial; C14 on C15 equatorial; N20 on C19 equatorial | 0.85
- 4: C1-C2-N4-C5 -178°; C2-N4-C5-C6 63°; N4-C5-C6-F7 63°; C10 on C11 axial; O12 on C11 equatorial; C14 on C15 equatorial; N20 on C19 equatorial | 1.76
- 5: C1-C2-N4-C5 -173°; C2-N4-C5-C6 -79°; N4-C5-C6-F7 71°; C10 on C11 axial; O12 on C11 equatorial; C14 on C15 equatorial; N20 on C19 equatorial; hydrogen bond N4-H···N20 2.17 Å | 2.40

### CC(=O)N[C@@]1(C(F)F)CC[C@]23OCC[C@@H]2CCC[C@@H]3NC1

- 1: C1-C2-N4-C5 -172°; C2-N4-C5-C6 -61°; N4-C5-C6-F7 -53°; C10 on C11 axial; O12 on C11 equatorial; C14 on C15 equatorial; N20 on C19 equatorial; hydrogen bond N4-H···N20 2.10 Å | 0.00
- 2: C1-C2-N4-C5 173°; C2-N4-C5-C6 178°; N4-C5-C6-F7 54° | 4.42
- 3: C1-C2-N4-C5 174°; C2-N4-C5-C6 67°; N4-C5-C6-F7 179°; C10 on C11 axial; O12 on C11 equatorial; C14 on C15 equatorial; N20 on C19 equatorial | 5.01
- 4: C1-C2-N4-C5 -174°; C2-N4-C5-C6 83°; N4-C5-C6-F7 56° | 5.88
- 5: C1-C2-N4-C5 -169°; C2-N4-C5-C6 -62°; N4-C5-C6-F7 -63° | 6.65

### CC(=O)N[C@@]1(C(F)F)CC[C@@H]2CNCC[C@@H]2O1

- 1: C1-C2-N4-C5 175°; C2-N4-C5-C6 -67°; N4-C5-C6-F7 -178° | 0.00
- 2: C1-C2-N4-C5 180°; C2-N4-C5-C6 51°; N4-C5-C6-F7 52° | 0.70
- 3: C1-C2-N4-C5 175°; C2-N4-C5-C6 -68°; N4-C5-C6-F7 -60° | 3.31
- 4: C1-C2-N4-C5 171°; C2-N4-C5-C6 -67°; N4-C5-C6-F7 -60° | 3.31
- 5: C1-C2-N4-C5 170°; C2-N4-C5-C6 -67°; N4-C5-C6-F7 -179° | 3.40